## Calculated reaction thermochemistry (gas phase, 298.15 K, ±0.7 kcal/mol)

reaction	type	reaction enthalpy (kcal/mol)
CP(C)C(Br)CC(F)F + ClCl (chlorine) -> CP(CCl)C(Br)CC(F)F + Cl (hydrogen chloride)	chlorination of a saturated carbon	-24.8
CN(C)C1CNC1=O + ClCl (chlorine) -> CN(C)C1(Cl)CNC1=O + Cl (hydrogen chloride)	chlorination of a saturated carbon	-33.8
Cc1ccc(-c2cc(=O)c3ccccc3o2)cc1 + ClCl (chlorine) -> O=c1cc(-c2ccc(CCl)cc2)oc2ccccc12 + Cl (hydrogen chloride)	chlorination of a saturated carbon	-26.6
O=C=CC=CB(O)O + C=CC=C (1,3-butadiene) -> O=C=CC1CC=CCC1B(O)O	Diels-Alder reaction with 1,3-butadiene	-31.0
CC(N)C(=O)OCC(N)=O + C (methane) -> CC(N)=O (acetamide) + COC(=O)C(C)N	exchange of groups with methane	3.6
CS(=O)CCc1ccc([N+](=O)[O-])cc1 + ClCl (chlorine) -> CS(=O)CCc1ccc([N+](=O)[O-])cc1Cl + Cl (hydrogen chloride)	chlorination of the aromatic ring	-28.0
CN(C)CS(=O)(=O)NCC(N)=O + C (methane) -> CCNS(=O)(=O)CN(C)C + NC=O (formamide)	exchange of groups with methane	10.3
CCCC(=O)N(C)CBr + ClCl (chlorine) -> CN(CBr)C(=O)CCCCl + Cl (hydrogen chloride)	chlorination of a saturated carbon	-29.5
C#CC1CC(CO)CCC1Cc1ccccc1 + O[N+](=O)[O-] (nitric acid) -> C#CC1CC(CO)CCC1Cc1ccccc1[N+](=O)[O-] + O (water)	nitration of the aromatic ring with nitric acid	-28.4
COCC(O)(C#N)C=O + C#N (hydrogen cyanide) -> COCC(O)(C#N)C(O)C#N	addition of hydrogen cyanide to the carbonyl group	-15.2
CN(C)c1ccc(C(=O)O)cn1 -> CN(C)c1ccccn1 (2-dimethylaminopyridine) + O=C=O (carbon dioxide)	loss of carbon dioxide	-2.3